Effects of one substituent (calculated, isolated molecules, 298.15 K, ±2 kJ/mol)

**Bond dissociation enthalpy**

substituent: molecule | product | bond dissociation enthalpy (kJ/mol)
difluoromethyl: O=CCCC(=O)C(F)F | [CH]=O + [CH2]CC(=O)C(F)F | 351
bromo: O=CCCC(=O)Br | [CH]=O + [CH2]CC(=O)Br | 352
carbamoyl: NC(=O)C(=O)CCC=O | [CH2]CC(=O)C(N)=O + [CH]=O | 353
2-furyl: O=CCCC(=O)c1ccco1 | [CH]=O + [CH2]CC(=O)c1ccco1 | 354
4-aminophenyl: Nc1ccc(C(=O)CCC=O)cc1 | [CH2]CC(=O)c1ccc(N)cc1 + [CH]=O | 355
ethyl: CCC(=O)CCC=O | [CH2]CC(=O)CC + [CH]=O | 357
cyclobutyl: O=CCCC(=O)C1CCC1 | [CH]=O + [CH2]CC(=O)C1CCC1 | 358
methylsulfinyl: CS(=O)C(=O)CCC=O | [CH2]CC(=O)S(C)=O + [CH]=O | 358

substituent: molecule | product | bond dissociation enthalpy (kJ/mol)
ethynyl: C#CC(N)C(=O)OCO | C#C[CH]N + O=[C]OCO | 306
nitro: NC(C(=O)OCO)[N+](=O)[O-] | N[CH][N+](=O)[O-] + O=[C]OCO | 307
trifluoromethyl: NC(C(=O)OCO)C(F)(F)F | N[CH]C(F)(F)F + O=[C]OCO | 346
dimethylamino: CN(C)C(N)C(=O)OCO | CN(C)[CH]N + O=[C]OCO | 357
acetoxy: CC(=O)OC(N)C(=O)OCO | CC(=O)O[CH]N + O=[C]OCO | 367
ethyl: CCC(N)C(=O)OCO | CC[CH]N + O=[C]OCO | 368
bromo: NC(Br)C(=O)OCO | N[CH]Br + O=[C]OCO | 374
fluoro: NC(F)C(=O)OCO | N[CH]F + O=[C]OCO | 378

**Deprotonation enthalpy**

substituent: molecule | product | deprotonation enthalpy (kJ/mol)
nitro: CCCC(C)[N+](=O)[O-] | CCC[C-](C)[N+](=O)[O-] | 1493
formyl: CCCC(C)C=O | CCC[C-](C)C=O | 1521
acetyl: CCCC(C)C(C)=O | CCC[C-](C)C(C)=O | 1543
carboxy: CCCC(C)C(=O)O | CCC[C-](C)C(=O)O | 1546
methylsulfonyl: CCCC(C)S(C)(=O)=O | CCC[C-](C)S(C)(=O)=O | 1547
methoxycarbonyl: CCCC(C)C(=O)OC | CCC[C-](C)C(=O)OC | 1557
carbamoyl: CCCC(C)C(N)=O | CCC[C-](C)C(N)=O | 1574
cyano: CCCC(C)C#N | CCC[C-](C)C#N | 1576